## Calculated bond strengths of O=Cc1cccc(NCC2CC2)c1 (isolated molecules, 298.15 K, ±0.6 kcal/mol)

| bond | radicals formed | bond dissociation enthalpy (kcal/mol) |
| --- | --- | --- |
| C-N | [NH]c1cccc(C=O)c1 + [CH2]C1CC1 | 72.7 |
| N-H | O=Cc1cccc([N]CC2CC2)c1 + [H] | 90.0 |
| C-H | O=Cc1cccc(N[CH]C2CC2)c1 + [H] | 90.7 |
| C-C | [CH2]Nc1cccc(C=O)c1 + [CH]1CC1 | 90.9 |
| C-H | O=[C]c1cccc(NCC2CC2)c1 + [H] | 91.1 |
| C-C | [CH]=O + [c]1cccc(NCC2CC2)c1 | 99.7 |
| C-N | O=Cc1c[c]ccc1 + [NH]CC1CC1 | 102.1 |
| C-H | O=Cc1cccc(NC[C]2CC2)c1 + [H] | 107.3 |
| C-H | O=Cc1cccc(NCC2[CH]C2)c1 + [H] | 109.1 |
| C-H | O=Cc1c[c]cc(NCC2CC2)c1 + [H] | 112.7 |
| C-H | O=Cc1cc[c]c(NCC2CC2)c1 + [H] | 112.9 |
| C-H | O=Cc1[c]c(NCC2CC2)ccc1 + [H] | 114.0 |
| C-H | O=Cc1[c]ccc(NCC2CC2)c1 + [H] | 114.4 |